## Conformers (computed, gas phase, atoms numbered as in the SMILES, hydrogens last, ±0.004 eV)

### O=[N+]([O-])/C(CCc1ccccc1)=N\O

conformer: shape, relative energy (eV)
1: O1-N2-C4-C5 -99°; N2-C4-C5-C6 69°; C4-C5-C6-C7 67°; C5-C6-C7-C8 84°; C4-N13-O14-H24 179°, 0.000
2: O1-N2-C4-C5 78°; N2-C4-C5-C6 61°; C4-C5-C6-C7 -179°; C5-C6-C7-C8 -86°; C4-N13-O14-H24 179°, 0.026
3: O1-N2-C4-C5 92°; N2-C4-C5-C6 168°; C4-C5-C6-C7 -69°; C5-C6-C7-C8 -65°; C4-N13-O14-H24 -178°, 0.065

### CP(C)/C=N/OC(=O)COC(F)(F)F

1: C1-P2-C4-N5 123°; C4-N5-O6-C7 -179°; N5-O6-C7-O8 -179°; O6-C7-C9-O10 177°; C7-C9-O10-C11 99°, 0.000
2: C1-P2-C4-N5 122°; C4-N5-O6-C7 176°; N5-O6-C7-O8 1°; O6-C7-C9-O10 15°; C7-C9-O10-C11 91°, 0.012
3: C1-P2-C4-N5 122°; C4-N5-O6-C7 171°; N5-O6-C7-O8 -5°; O6-C7-C9-O10 172°; C7-C9-O10-C11 -93°, 0.017
4: C1-P2-C4-N5 120°; C4-N5-O6-C7 -178°; N5-O6-C7-O8 2°; O6-C7-C9-O10 -175°; C7-C9-O10-C11 94°, 0.021
5: C1-P2-C4-N5 121°; C4-N5-O6-C7 -178°; N5-O6-C7-O8 1°; O6-C7-C9-O10 180°; C7-C9-O10-C11 -179°, 0.028